**Interaction energies (calculated, gas phase, molecules kept rigid in the shapes that they have in contact, zero with the same shapes far apart, machine-learned potential, ±0.1 kcal/mol)**

O=C=O and CCCC, C···C:

{"distance_angstrom": 3.11, "interaction_energy_kcal_per_mol": -0.7}
{"distance_angstrom": 3.31, "interaction_energy_kcal_per_mol": -1.5}
{"distance_angstrom": 3.51, "interaction_energy_kcal_per_mol": -1.7}
{"distance_angstrom": 3.71, "interaction_energy_kcal_per_mol": -1.6}
{"distance_angstrom": 3.91, "interaction_energy_kcal_per_mol": -1.4}
{"distance_angstrom": 4.21, "interaction_energy_kcal_per_mol": -1.1}
{"distance_angstrom": 4.51, "interaction_energy_kcal_per_mol": -0.8}
{"distance_angstrom": 5.01, "interaction_energy_kcal_per_mol": -0.4}
{"distance_angstrom": 5.51, "interaction_energy_kcal_per_mol": -0.3}
{"distance_angstrom": 6.51, "interaction_energy_kcal_per_mol": -0.1}
{"distance_angstrom": 7.51, "interaction_energy_kcal_per_mol": 0.0}
{"distance_angstrom": 9.51, "interaction_energy_kcal_per_mol": 0.0}

N/C=C/CS and O, S···H:

{"distance_angstrom": 2.06, "interaction_energy_kcal_per_mol": -3.3}
{"distance_angstrom": 2.26, "interaction_energy_kcal_per_mol": -5.5}
{"distance_angstrom": 2.46, "interaction_energy_kcal_per_mol": -6.0}
{"distance_angstrom": 2.66, "interaction_energy_kcal_per_mol": -5.8}
{"distance_angstrom": 2.86, "interaction_energy_kcal_per_mol": -5.1}
{"distance_angstrom": 3.16, "interaction_energy_kcal_per_mol": -4.1}
{"distance_angstrom": 3.46, "interaction_energy_kcal_per_mol": -3.2}
{"distance_angstrom": 3.96, "interaction_energy_kcal_per_mol": -2.0}
{"distance_angstrom": 4.46, "interaction_energy_kcal_per_mol": -1.3}
{"distance_angstrom": 5.46, "interaction_energy_kcal_per_mol": -0.6}
{"distance_angstrom": 6.46, "interaction_energy_kcal_per_mol": -0.3}
{"distance_angstrom": 8.46, "interaction_energy_kcal_per_mol": -0.1}

CC[C@@H]1C=CC1 and C#C, C···C:

{"distance_angstrom": 3.18, "interaction_energy_kcal_per_mol": -1.1}
{"distance_angstrom": 3.38, "interaction_energy_kcal_per_mol": -2.2}
{"distance_angstrom": 3.58, "interaction_energy_kcal_per_mol": -2.5}
{"distance_angstrom": 3.78, "interaction_energy_kcal_per_mol": -2.4}
{"distance_angstrom": 3.98, "interaction_energy_kcal_per_mol": -2.1}
{"distance_angstrom": 4.28, "interaction_energy_kcal_per_mol": -1.6}
{"distance_angstrom": 4.58, "interaction_energy_kcal_per_mol": -1.2}
{"distance_angstrom": 5.08, "interaction_energy_kcal_per_mol": -0.7}
{"distance_angstrom": 5.58, "interaction_energy_kcal_per_mol": -0.4}
{"distance_angstrom": 6.58, "interaction_energy_kcal_per_mol": -0.2}
{"distance_angstrom": 7.58, "interaction_energy_kcal_per_mol": -0.1}
{"distance_angstrom": 9.58, "interaction_energy_kcal_per_mol": 0.0}

C[C@@H](F)P(C)C and Nc1ccccc1, F···N:

{"distance_angstrom": 2.65, "interaction_energy_kcal_per_mol": -2.7}
{"distance_angstrom": 2.85, "interaction_energy_kcal_per_mol": -4.8}
{"distance_angstrom": 3.05, "interaction_energy_kcal_per_mol": -5.2}
{"distance_angstrom": 3.25, "interaction_energy_kcal_per_mol": -5.0}
{"distance_angstrom": 3.45, "interaction_energy_kcal_per_mol": -4.4}
{"distance_angstrom": 3.75, "interaction_energy_kcal_per_mol": -3.5}
{"distance_angstrom": 4.05, "interaction_energy_kcal_per_mol": -2.7}
{"distance_angstrom": 4.55, "interaction_energy_kcal_per_mol": -1.8}
{"distance_angstrom": 5.05, "interaction_energy_kcal_per_mol": -1.1}
{"distance_angstrom": 6.05, "interaction_energy_kcal_per_mol": -0.5}
{"distance_angstrom": 7.05, "interaction_energy_kcal_per_mol": -0.2}
{"distance_angstrom": 9.05, "interaction_energy_kcal_per_mol": -0.1}

O=c1cc[nH]c(=O)[nH]1 and CP, H···P:

{"distance_angstrom": 2.10, "interaction_energy_kcal_per_mol": -3.7}
{"distance_angstrom": 2.30, "interaction_energy_kcal_per_mol": -6.6}
{"distance_angstrom": 2.50, "interaction_energy_kcal_per_mol": -7.2}
{"distance_angstrom": 2.70, "interaction_energy_kcal_per_mol": -6.9}
{"distance_angstrom": 2.90, "interaction_energy_kcal_per_mol": -6.1}
{"distance_angstrom": 3.20, "interaction_energy_kcal_per_mol": -4.7}
{"distance_angstrom": 3.50, "interaction_energy_kcal_per_mol": -3.6}
{"distance_angstrom": 4.00, "interaction_energy_kcal_per_mol": -2.2}
{"distance_angstrom": 4.50, "interaction_energy_kcal_per_mol": -1.4}
{"distance_angstrom": 5.50, "interaction_energy_kcal_per_mol": -0.6}
{"distance_angstrom": 6.50, "interaction_energy_kcal_per_mol": -0.3}
{"distance_angstrom": 8.50, "interaction_energy_kcal_per_mol": -0.1}

N#CC/C=C/F and CNC, C···N:

{"distance_angstrom": 2.97, "interaction_energy_kcal_per_mol": -3.8}
{"distance_angstrom": 3.17, "interaction_energy_kcal_per_mol": -5.9}
{"distance_angstrom": 3.37, "interaction_energy_kcal_per_mol": -6.4}
{"distance_angstrom": 3.57, "interaction_energy_kcal_per_mol": -6.2}
{"distance_angstrom": 3.77, "interaction_energy_kcal_per_mol": -5.5}
{"distance_angstrom": 4.07, "interaction_energy_kcal_per_mol": -4.5}
{"distance_angstrom": 4.37, "interaction_energy_kcal_per_mol": -3.5}
{"distance_angstrom": 4.87, "interaction_energy_kcal_per_mol": -2.3}
{"distance_angstrom": 5.37, "interaction_energy_kcal_per_mol": -1.5}
{"distance_angstrom": 6.37, "interaction_energy_kcal_per_mol": -0.7}
{"distance_angstrom": 7.37, "interaction_energy_kcal_per_mol": -0.4}
{"distance_angstrom": 9.37, "interaction_energy_kcal_per_mol": -0.2}